## Bond strengths (calculated, isolated molecules, 298.15 K, ±0.02 eV)

### COC(=O)CC(C)(C)O

| bond | radicals formed | bond dissociation enthalpy (eV) |
| --- | --- | --- |
| C-C | [CH2]C(=O)OC + C[C](C)O | 3.659 |
| C-C | COC(=O)C[C](C)O + [CH3] | 3.706 |
| C-O | [CH3] + CC(C)(O)CC([O])=O | 3.872 |
| C-H | COC(=O)[CH]C(C)(C)O + [H] | 4.167 |
| C-C | CO[C]=O + [CH2]C(C)(C)O | 4.191 |
| C-O | COC(=O)C[C](C)C + [OH] | 4.257 |
| C-H | [CH2]OC(=O)CC(C)(C)O + [H] | 4.325 |
| C-O | C[O] + CC(C)(O)C[C]=O | 4.396 |
| C-H | [CH2]C(C)(O)CC(=O)OC + [H] | 4.463 |
| O-H | COC(=O)CC(C)(C)[O] + [H] | 4.742 |

### COC(=O)CC(C)(C)S

| bond | radicals formed | bond dissociation enthalpy (eV) |
| --- | --- | --- |
| C-S | COC(=O)C[C](C)C + [SH] | 3.157 |
| C-C | [CH2]C(=O)OC + C[C](C)S | 3.447 |
| C-C | COC(=O)C[C](C)S + [CH3] | 3.635 |
| S-H | COC(=O)CC(C)(C)[S] + [H] | 3.824 |
| C-O | [CH3] + CC(C)(S)CC([O])=O | 3.836 |
| C-C | CO[C]=O + [CH2]C(C)(C)S | 4.014 |
| C-H | COC(=O)[CH]C(C)(C)S + [H] | 4.061 |
| C-H | [CH2]OC(=O)CC(C)(C)S + [H] | 4.315 |
| C-O | C[O] + CC(C)(S)C[C]=O | 4.360 |
| C-H | [CH2]C(C)(S)CC(=O)OC + [H] | 4.372 |

### COC(C)(C)CC#N

| bond | radicals formed | bond dissociation enthalpy (eV) |
| --- | --- | --- |
| C-C | CO[C](C)C + [CH2]C#N | 3.453 |
| C-O | [CH3] + CC(C)([O])CC#N | 3.613 |
| C-O | C[O] + C[C](C)CC#N | 3.735 |
| C-C | CO[C](C)CC#N + [CH3] | 3.762 |
| C-H | COC(C)(C)[CH]C#N + [H] | 4.074 |
| C-H | [CH2]OC(C)(C)CC#N + [H] | 4.163 |
| C-H | [CH2]C(C)(CC#N)OC + [H] | 4.470 |
| C-C | [CH2]C(C)(C)OC + [C]#N | 5.300 |

### COC(C)(C)CC(=O)O

| bond | radicals formed | bond dissociation enthalpy (eV) |
| --- | --- | --- |
| C-C | CO[C](C)C + [CH2]C(=O)O | 3.529 |
| C-O | [CH3] + CC(C)([O])CC(=O)O | 3.609 |
| C-O | C[O] + C[C](C)CC(=O)O | 3.678 |
| C-C | CO[C](C)CC(=O)O + [CH3] | 3.722 |
| C-C | [CH2]C(C)(C)OC + O=[C]O | 4.039 |
| C-H | COC(C)(C)[CH]C(=O)O + [H] | 4.161 |
| C-H | [CH2]OC(C)(C)CC(=O)O + [H] | 4.171 |
| C-H | [CH2]C(C)(CC(=O)O)OC + [H] | 4.431 |
| C-O | COC(C)(C)C[C]=O + [OH] | 4.757 |
| O-H | COC(C)(C)CC([O])=O + [H] | 4.762 |

### COC(C)(C)CC(C)=O

| bond | radicals formed | bond dissociation enthalpy (eV) |
| --- | --- | --- |
| C-C | CO[C](C)C + [CH2]C(C)=O | 3.410 |
| C-O | [CH3] + CC(=O)CC(C)(C)[O] | 3.579 |
| C-C | [CH2]C(C)(C)OC + C[C]=O | 3.603 |
| C-O | C[O] + C[C](C)CC(C)=O | 3.638 |
| C-C | CO[C](C)CC(C)=O + [CH3] | 3.642 |
| C-C | COC(C)(C)C[C]=O + [CH3] | 3.646 |
| C-H | COC(C)(C)[CH]C(C)=O + [H] | 4.032 |
| C-H | [CH2]OC(C)(C)CC(C)=O + [H] | 4.131 |
| C-H | [CH2]C(=O)CC(C)(C)OC + [H] | 4.168 |
| C-H | [CH2]C(C)(CC(C)=O)OC + [H] | 4.402 |

### COC(C)(C)CC(C)C

| bond | radicals formed | bond dissociation enthalpy (eV) |
| --- | --- | --- |
| C-O | [CH3] + CC(C)CC(C)(C)[O] | 3.521 |
| C-C | CO[C](C)C + [CH2]C(C)C | 3.603 |
| C-O | C[O] + C[C](C)CC(C)C | 3.621 |
| C-C | CO[C](C)CC(C)C + [CH3] | 3.623 |
| C-C | [CH2]C(C)(C)OC + C[CH]C | 3.738 |
| C-C | C[CH]CC(C)(C)OC + [CH3] | 3.739 |
| C-H | [CH2]OC(C)(C)CC(C)C + [H] | 4.121 |
| C-H | COC(C)(C)C[C](C)C + [H] | 4.137 |
| C-H | COC(C)(C)[CH]C(C)C + [H] | 4.271 |
| C-H | [CH2]C(C)CC(C)(C)OC + [H] | 4.412 |
| C-H | [CH2]C(C)(CC(C)C)OC + [H] | 4.431 |